Reaction thermochemistry (computed, gas phase, 298.15 K, ±3 kJ/mol)

{"reaction": "C#Cc1cscc1C#C + C ⇌ C#C + C#Cc1cscc1C", "type": "exchange of groups with methane", "delta_h_kj_per_mol": 26.1, "gibbs_energy_of_reaction_kj_per_mol": 23.3}
{"reaction": "C#Cc1cscc1C#C + ClCl ⇌ C#Cc1csc(Cl)c1C#C + Cl", "type": "chlorination of the aromatic ring", "delta_h_kj_per_mol": -103.7, "gibbs_energy_of_reaction_kj_per_mol": -103.8}